Isomers (calculated, isolated molecules, 298.15 K)

C21H34N2Si (±0.3 kcal/mol):

isomer,relative enthalpy (kcal/mol)
CN[C@@H]1C[C@@H](/C=C/c2cncc([Si](C)(C)C)c2)C[C@H]2CCCC[C@@H]21,6.9
CN[C@@H]1C[C@@H](/C=C\c2cncc([Si](C)(C)C)c2)C[C@H]2CCCC[C@@H]21,0.0
CN[C@@H]1C[C@@H](/C=C\c2cncc([Si](C)(C)C)c2)C[C@H]2CCCC[C@H]21,6.9
CN[C@@H]1C[C@@H](/C=C/c2cncc([Si](C)(C)C)c2)C[C@H]2CCCC[C@H]21,6.4

C6H13O4P (±0.5 kcal/mol):

isomer,relative enthalpy (kcal/mol)
CC(C)CC(=O)CP(=O)(O)O,0.0
CC(C)(C)/C=C/OP(=O)(O)O,2.0
CO[P@@](=O)(O)OCC1CCC1,22.1
COCOC(=O)OCP(C)C,89.1
CP(C)(=O)C[C@@H](O)CC(=O)O,29.6
CO[C@@H]1CCC[C@@H]1P(=O)(O)O,13.1

C10H13NOSi (±0.2 kcal/mol):

isomer,relative enthalpy (kcal/mol)
Nc1ccc([C@@H](C=O)/C=C/[SiH3])cc1,0.0
Nc1ccc([C@@H](C=O)/C=C\[SiH3])cc1,1.5

C10H13NOSi (±0.2 kcal/mol):

isomer,relative enthalpy (kcal/mol)
O=C1N[C@@H]([SiH3])[C@@H]1Cc1ccccc1,0.0
O=C1N[C@@H]([SiH3])[C@H]1Cc1ccccc1,1.6

C17H21N3OS (±0.3 kcal/mol):

isomer,relative enthalpy (kcal/mol)
O=C(n1ncc2ccccc21)[C@@]12CCCCC[C@@H]1CNCS2,2.3
O=C(n1ncc2ccccc21)[C@@]12CCCCC[C@H]1CNCS2,0.0

C7H11NO3 (±0.2 kcal/mol):

isomer,relative enthalpy (kcal/mol)
CO[C@@H]1NC(=O)[C@@H]1CC(C)=O,0.0
CO[C@@H]1NC(=O)[C@H]1CC(C)=O,0.4